## Conformers (computed, gas phase, atoms numbered as in the SMILES, hydrogens last, machine-learned potential, ±0.4 kJ/mol)

### O=C(N[C@@]12CC[C@@H]1CCCN2)c1cc[nH]c1

| conformer | shape | energy above the lowest (kJ/mol) |
| --- | --- | --- |
| 1 | O1-C2-N3-C4 5°; C2-N3-C4-C5 70°; O1-C2-C12-C13 -9°; N3 on C4 axial; C5 on C4 axial; C6 on C7 axial; hydrogen bond N11-H···O1 2.21 Å | 0.0 |
| 2 | O1-C2-N3-C4 -3°; C2-N3-C4-C5 -145°; O1-C2-C12-C13 -174° | 4.8 |
| 3 | O1-C2-N3-C4 7°; C2-N3-C4-C5 -131°; O1-C2-C12-C13 -13° | 9.5 |
| 4 | O1-C2-N3-C4 -4°; C2-N3-C4-C5 75°; O1-C2-C12-C13 13° | 15.0 |
| 5 | O1-C2-N3-C4 -11°; C2-N3-C4-C5 56°; O1-C2-C12-C13 -174°; N3 on C4 axial; C5 on C4 axial; C6 on C7 axial | 15.2 |

### O=C(N[C@@]12CC[C@H]1CCCN2)c1cc[nH]c1

| conformer | shape | energy above the lowest (kJ/mol) |
| --- | --- | --- |
| 1 | O1-C2-N3-C4 -4°; C2-N3-C4-C5 80°; O1-C2-C12-C13 -178°; N3 on C4 axial; C5 on C4 equatorial; C6 on C7 equatorial | 0.0 |
| 2 | O1-C2-N3-C4 -4°; C2-N3-C4-C5 81°; O1-C2-C12-C13 15°; N3 on C4 axial; C5 on C4 equatorial; C6 on C7 equatorial | 4.4 |
| 3 | O1-C2-N3-C4 0°; C2-N3-C4-C5 79°; O1-C2-C12-C13 180° | 15.6 |
| 4 | O1-C2-N3-C4 -3°; C2-N3-C4-C5 81°; O1-C2-C12-C13 14° | 19.9 |

### C=C[C@@H](S/C=C\C(C)C)[Si](C)(C)C

| conformer | shape | energy above the lowest (kJ/mol) |
| --- | --- | --- |
| 1 | C1-C2-C3-S4 125°; C2-C3-S4-C5 -65°; C3-S4-C5-C6 -171°; C5-C6-C7-C8 -125°; C2-C3-Si10-C11 -63° | 0.0 |
| 2 | C1-C2-C3-S4 -14°; C2-C3-S4-C5 -68°; C3-S4-C5-C6 -169°; C5-C6-C7-C8 -108°; C2-C3-Si10-C11 167° | 1.9 |
| 3 | C1-C2-C3-S4 -14°; C2-C3-S4-C5 -65°; C3-S4-C5-C6 156°; C5-C6-C7-C8 -130°; C2-C3-Si10-C11 169° | 1.9 |
| 4 | C1-C2-C3-S4 121°; C2-C3-S4-C5 -65°; C3-S4-C5-C6 -88°; C5-C6-C7-C8 -121°; C2-C3-Si10-C11 -65° | 7.1 |
| 5 | C1-C2-C3-S4 132°; C2-C3-S4-C5 -151°; C3-S4-C5-C6 -147°; C5-C6-C7-C8 140°; C2-C3-Si10-C11 -52° | 8.2 |

### C=Cc1cc(CC)c(Cl)c(C(C)C)c1F

| conformer | shape | energy above the lowest (kJ/mol) |
| --- | --- | --- |
| 1 | C1-C2-C3-C4 20°; C4-C5-C6-C7 97°; C8-C10-C11-C12 117° | 0.0 |
| 2 | C1-C2-C3-C4 16°; C4-C5-C6-C7 0°; C8-C10-C11-C12 117° | 1.8 |
| 3 | C1-C2-C3-C4 180°; C4-C5-C6-C7 98°; C8-C10-C11-C12 118° | 2.1 |
| 4 | C1-C2-C3-C4 21°; C4-C5-C6-C7 96°; C8-C10-C11-C12 -64° | 5.7 |
| 5 | C1-C2-C3-C4 -21°; C4-C5-C6-C7 0°; C8-C10-C11-C12 -65° | 7.7 |

### CSCO[SiH2]c1ccc(C(F)(F)F)cc1

| conformer | shape | energy above the lowest (kJ/mol) |
| --- | --- | --- |
| 1 | C1-S2-C3-O4 -68°; S2-C3-O4-Si5 -46°; C3-O4-Si5-C6 88°; O4-Si5-C6-C7 73°; C8-C9-C10-F11 155° | 0.0 |
| 2 | C1-S2-C3-O4 67°; S2-C3-O4-Si5 46°; C3-O4-Si5-C6 -88°; O4-Si5-C6-C7 -72°; C8-C9-C10-F11 -142° | 0.0 |
| 3 | C1-S2-C3-O4 67°; S2-C3-O4-Si5 93°; C3-O4-Si5-C6 -63°; O4-Si5-C6-C7 116°; C8-C9-C10-F11 176° | 9.0 |
| 4 | C1-S2-C3-O4 66°; S2-C3-O4-Si5 -174°; C3-O4-Si5-C6 -59°; O4-Si5-C6-C7 112°; C8-C9-C10-F11 122° | 11.7 |
| 5 | C1-S2-C3-O4 -66°; S2-C3-O4-Si5 -135°; C3-O4-Si5-C6 -61°; O4-Si5-C6-C7 122°; C8-C9-C10-F11 25° | 12.0 |

### CS[C@@H](C)c1nc(C=O)n(CC(=O)c2ncnnc2CN)n1

| conformer | shape | energy above the lowest (kJ/mol) |
| --- | --- | --- |
| 1 | C1-S2-C3-C4 162°; S2-C3-C5-N6 79°; N6-C7-C8-O9 178°; C7-N10-C11-C12 -126°; N10-C11-C12-O13 -141° | 0.0 |
| 2 | C1-S2-C3-C4 175°; S2-C3-C5-N6 152°; N6-C7-C8-O9 -176°; C7-N10-C11-C12 127°; N10-C11-C12-O13 138° | 2.9 |
| 3 | C1-S2-C3-C4 75°; S2-C3-C5-N6 95°; N6-C7-C8-O9 -178°; C7-N10-C11-C12 -65°; N10-C11-C12-O13 -9° | 3.2 |
| 4 | C1-S2-C3-C4 75°; S2-C3-C5-N6 -71°; N6-C7-C8-O9 180°; C7-N10-C11-C12 -69°; N10-C11-C12-O13 -1° | 5.3 |
| 5 | C1-S2-C3-C4 75°; S2-C3-C5-N6 97°; N6-C7-C8-O9 178°; C7-N10-C11-C12 71°; N10-C11-C12-O13 2°; hydrogen bond N21-H···O13 2.26 Å | 6.7 |